# Calculated electron affinities of radicals (isolated molecules, 298.15 K, machine-learned potential, ±2 kJ/mol)

radical: anion, electron affinity (kJ/mol)
- [O]CCC1=CC1C(F)(F)F: [O-]CCC1=CC1C(F)(F)F, 223.5
- C=CCC[SiH2]c1ccc([NH])cc1: C=CCC[SiH2]c1ccc([NH-])cc1, 194.7